# Bond strengths (computed, gas phase, 298.15 K, from a machine-learned potential, ±0.02 eV)

## CCCC#CCC(F)(F)F

bond: radicals formed; bond dissociation enthalpy (eV)
- C-F: CCCC#CC[C](F)F + fluorine atom ([F]); 5.545
- C-C: [CH2]CC + [C]#CCC(F)(F)F; 5.481
- C-C: [C]#CCCC + [CH2]C(F)(F)F; 5.448
- C-H: [CH2]CCC#CCC(F)(F)F + hydrogen atom ([H]); 4.412
- C-H: C[CH]CC#CCC(F)(F)F + hydrogen atom ([H]); 4.332
- C-H: CCCC#C[CH]C(F)(F)F + hydrogen atom ([H]); 3.944
- C-C: methyl radical ([CH3]) + [CH2]CC#CCC(F)(F)F; 3.944
- C-H: CC[CH]C#CCC(F)(F)F + hydrogen atom ([H]); 3.886
- C-C: [CH2]C#CCCC + F[C](F)F; 3.819
- C-C: ethyl radical ([CH2]C) + [CH2]C#CCC(F)(F)F; 3.414

## CCCC#CCC1CC1

- C-C: [CH2]CC + [C]#CCC1CC1; 5.418
- C-C: [C]#CCCC + [CH2]C1CC1; 5.281
- C-H: CCCC#CCC1[CH]C1 + hydrogen atom ([H]); 4.720
- C-H: CCCC#CC[C]1CC1 + hydrogen atom ([H]); 4.637
- C-H: [CH2]CCC#CCC1CC1 + hydrogen atom ([H]); 4.422
- C-H: C[CH]CC#CCC1CC1 + hydrogen atom ([H]); 4.335
- C-C: methyl radical ([CH3]) + [CH2]CC#CCC1CC1; 3.948
- C-H: CC[CH]C#CCC1CC1 + hydrogen atom ([H]); 3.845
- C-C: [CH2]C#CCCC + [CH]1CC1; 3.793
- C-H: CCCC#C[CH]C1CC1 + hydrogen atom ([H]); 3.733
- C-C: ethyl radical ([CH2]C) + [CH2]C#CCC1CC1; 3.386

## CCCC#CCCN

- C-C: [C]#CCCC + [CH2]CN; 5.436
- C-C: [CH2]CC + [C]#CCCN; 5.391
- C-H: [CH2]CCC#CCCN + hydrogen atom ([H]); 4.397
- N-H: CCCC#CCC[NH] + hydrogen atom ([H]); 4.358
- C-H: C[CH]CC#CCCN + hydrogen atom ([H]); 4.335
- C-H: CCCC#CC[CH]N + hydrogen atom ([H]); 4.017
- C-C: methyl radical ([CH3]) + [CH2]CC#CCCN; 3.931
- C-H: CCCC#C[CH]CN + hydrogen atom ([H]); 3.890
- C-H: CC[CH]C#CCCN + hydrogen atom ([H]); 3.864
- C-N: [CH2]CC#CCCC + amino radical ([NH2]); 3.788
- C-C: ethyl radical ([CH2]C) + [CH2]C#CCCN; 3.374
- C-C: [CH2]C#CCCC + [CH2]N; 3.112

## CCCC#CCCc1ccccc1

- C-C: [C]#CCCC + [CH2]Cc1ccccc1; 5.455
- C-C: [CH2]CC + [C]#CCCc1ccccc1; 5.444
- C-H: CCCC#CCCc1cc[c]cc1 + hydrogen atom ([H]); 4.894
- C-H: CCCC#CCCc1c[c]ccc1 + hydrogen atom ([H]); 4.878
- C-H: CCCC#CCCc1[c]cccc1 + hydrogen atom ([H]); 4.870
- C-C: [CH2]CC#CCCC + phenyl radical ([c]1ccccc1); 4.540
- C-H: [CH2]CCC#CCCc1ccccc1 + hydrogen atom ([H]); 4.416
- C-H: C[CH]CC#CCCc1ccccc1 + hydrogen atom ([H]); 4.329
- C-C: methyl radical ([CH3]) + [CH2]CC#CCCc1ccccc1; 3.957
- C-H: CCCC#CC[CH]c1ccccc1 + hydrogen atom ([H]); 3.889
- C-H: CC[CH]C#CCCc1ccccc1 + hydrogen atom ([H]); 3.864
- C-H: CCCC#C[CH]Cc1ccccc1 + hydrogen atom ([H]); 3.843
- C-C: ethyl radical ([CH2]C) + [CH2]C#CCCc1ccccc1; 3.416
- C-C: [CH2]C#CCCC + benzyl radical ([CH2]c1ccccc1); 2.914

## CCCC#CC[N+](=O)[O-]

- C-C: [CH2]CC + [C]#CC[N+](=O)[O-]; 5.526
- C-C: [C]#CCCC + [CH2][N+](=O)[O-]; 5.235
- C-H: [CH2]CCC#CC[N+](=O)[O-] + hydrogen atom ([H]); 4.415
- C-H: C[CH]CC#CC[N+](=O)[O-] + hydrogen atom ([H]); 4.344
- C-C: methyl radical ([CH3]) + [CH2]CC#CC[N+](=O)[O-]; 3.947
- C-H: CC[CH]C#CC[N+](=O)[O-] + hydrogen atom ([H]); 3.878
- C-H: CCCC#C[CH][N+](=O)[O-] + hydrogen atom ([H]); 3.707
- C-C: ethyl radical ([CH2]C) + [CH2]C#CC[N+](=O)[O-]; 3.426
- C-N: [CH2]C#CCCC + O=[N+][O-]; 1.990

## CN(C)CC#CCC(C)(C)C

- C-C: [C]#CCN(C)C + [CH2]C(C)(C)C; 5.445
- C-C: [CH2]N(C)C + [C]#CCC(C)(C)C; 5.023
- C-H: [CH2]C(C)(C)CC#CCN(C)C + hydrogen atom ([H]); 4.442
- C-H: [CH2]N(C)CC#CCC(C)(C)C + hydrogen atom ([H]); 4.038
- C-H: CN(C)CC#C[CH]C(C)(C)C + hydrogen atom ([H]); 3.892
- C-C: C[C](C)CC#CCN(C)C + methyl radical ([CH3]); 3.848
- C-H: CN(C)[CH]C#CCC(C)(C)C + hydrogen atom ([H]); 3.533
- C-N: methyl radical ([CH3]) + C[N]CC#CCC(C)(C)C; 3.488
- C-C: [CH2]C#CCN(C)C + tert-butyl radical (C[C](C)C); 3.337
- C-N: C[N]C + [CH2]C#CCC(C)(C)C; 2.940